**Reaction thermochemistry (calculated, gas phase, 298.15 K, from a machine-learned potential, ±3 kJ/mol)**

reaction: type | reaction enthalpy (kJ/mol) | Gibbs energy of reaction (kJ/mol)
CC (ethane) + N#Cc1cc(OC=O)on1 -> CC(=O)Oc1cc(C#N)no1 + C (methane): reverse of the exchange of groups with methane | -48.2 | -46.8
CC(=O)Oc1cc(C(N)=O)no1 -> CC(=O)Oc1cc(C#N)no1 + O (water): reverse of the addition of water to the C≡N bond | 99.7 | 53.2
CC(=O)O (acetic acid) + N#Cc1cc(O)on1 -> CC(=O)Oc1cc(C#N)no1 + O (water): reverse of the hydrolysis of the C(=O)-O bond | 16.9 | 22.4
O=CN1CCC(Cl)CC1=O + Br (hydrogen bromide) -> O=CN1CCC(Br)CC1=O + Cl (hydrogen chloride): reverse of the exchange of bromine for chlorine | -7.5 | -7.1
O=CN1CCC(Cl)(Br)CC1=O + Cl (hydrogen chloride) -> O=CN1CCC(Br)CC1=O + ClCl (chlorine): reverse of the chlorination of a saturated carbon | 113.3 | 110.2
NC1CCN(C=O)C(=O)C1 + Br (hydrogen bromide) -> O=CN1CCC(Br)CC1=O + N (ammonia): reverse of the exchange of bromine for amino | -14.3 | -16.0
O=C(O)N1CCC(Br)CC1=O + O (water) -> O=CN1CCC(Br)CC1=O + OO (hydrogen peroxide): reverse of the oxidation of the C(=O)-H group with hydrogen peroxide | 353.6 | 345.0
NC1CCCC1 (aminocyclopentane) + O=C=O (carbon dioxide) -> NC1CCC(C(=O)O)C1: reverse of the loss of carbon dioxide | 18.7 | 64.1
NC1(Cl)CCC(C(=O)O)C1 + Cl (hydrogen chloride) -> NC1CCC(C(=O)O)C1 + ClCl (chlorine): reverse of the chlorination of a saturated carbon | 154.4 | 150.8
NC1CCC(C(=O)O)C1Cl + Cl (hydrogen chloride) -> NC1CCC(C(=O)O)C1 + ClCl (chlorine): reverse of the chlorination of a saturated carbon | 129.6 | 126.4
CC1CCC(N)C1 + O=CO (formic acid) -> NC1CCC(C(=O)O)C1 + C (methane): reverse of the exchange of groups with methane | -43.5 | -35.3